**Calculated enthalpies of isomers (isolated molecules, 298.15 K)**

**C6H8F2 (±0.4 kcal/mol)**

isomer	ΔH relative to the lowest isomer listed (kcal/mol)
FC(F)[C@@H]1C=CCC1	0.0
C=C(C)/C=C/C(F)F	11.6
C=CC/C=C/C(F)F	18.7
C=C[C@@H]1C[C@H]1C(F)F	23.5
FC/C=C/C=C/CF	23.7
C=C(/C=C/CF)CF	23.8
C=C(C(F)F)C1CC1	24.1
FC(F)/C=C/C1CC1	24.4
CC=C=CCC(F)F	26.0
F/C=C\[C@@H]1C[C@H]1CF	31.4
FCC1=C[C@@H](CF)C1	33.4
C#CCC[C@@H](F)CF	35.9

**C12H15N3S2 (±0.7 kcal/mol)**

isomer	ΔH relative to the lowest isomer listed (kcal/mol)
c1cc2nn[nH]c2cc1CSC1CCSCC1	0.0
c1cc(C[C@@H]2CCCCc3nn[nH]c3S2)cs1	4.9

**C13H21N3O4 (±0.3 kcal/mol)**

isomer	ΔH relative to the lowest isomer listed (kcal/mol)
CC[C@@]1(Cc2cnoc2NO)CCN[C@@H]1OCC(C)=O	0.0
CC[C@@]1(Cc2cnoc2NO)CCN[C@H]1OCC(C)=O	2.0

**C8H16F3N3 (±0.6 kcal/mol)**

isomer	ΔH relative to the lowest isomer listed (kcal/mol)
CN[C@@H]1CCCN(C(F)(F)F)[C@@H]1CN	0.0
NCN(N)[C@@H]1CCCC[C@H]1C(F)(F)F	9.6

**C9H14O3 (±0.2 kcal/mol)**

isomer	ΔH relative to the lowest isomer listed (kcal/mol)
O=C(O)[C@@H]1OCC[C@@H]2CCC[C@@H]21	0.0
O=C(O)[C@@H]1OCC[C@@H]2CCC[C@H]21	1.0
O=C(O)[C@@H]1OCC[C@H]2CCC[C@H]21	1.9
O=C(O)[C@@H]1OCC[C@H]2CCC[C@@H]21	4.1

**C11H20F3N7O2 (±0.3 kcal/mol)**

isomer	ΔH relative to the lowest isomer listed (kcal/mol)
CN[C@@]1(N(CNO)[C@H](O)c2ncn(C(F)(F)F)n2)CCCCN1	0.0
CN[C@@]1(N(CNO)[C@@H](O)c2ncn(C(F)(F)F)n2)CCCCN1	5.0

**C7H15NO (±0.19 kcal/mol)**

isomer	ΔH relative to the lowest isomer listed (kcal/mol)
C/C=C/N(C)CCCO	0.0
C/C=C\N(C)CCCO	2.9

**C9H10N2OS (±0.2 kcal/mol)**

isomer	ΔH relative to the lowest isomer listed (kcal/mol)
Nc1ccc(CC(=O)/N=C\S)cc1	0.0
Nc1ccc(CC(=O)/N=C/S)cc1	0.6